Calculated geometry of C/N=C(/C#N)CC(=O)OC, C6H8N2O2 (isolated molecules, Å, at the energy minimum):

Rotational constants (GHz): 1.963, 0.876, 0.674

18
C6H8N2O2
C -0.653 0.154 -0.515
H 0.822 1.119 1.792
H 2.235 1.671 0.887
N 1.810 -3.412 -0.474
H -0.833 -1.742 0.449
C 1.216 -1.105 0.585
C -2.404 0.927 -1.846
O -1.938 0.006 -0.848
H -3.439 0.661 -2.023
N 2.162 -0.378 1.022
H -0.574 -0.381 1.525
H 2.450 1.020 2.508
C 1.876 0.921 1.590
O 0.085 0.971 -0.998
H -1.816 0.823 -2.753
C 1.592 -2.380 0.002
H -2.323 1.947 -1.480
C -0.268 -0.822 0.576